Calculated electron affinities of radicals (isolated molecules, 298.15 K, ±0.03 eV)

radical: anion; electron affinity (eV)
N#C[CH]C(Cc1ccc(N)cc1)C(=O)O: N#C[CH-]C(Cc1ccc(N)cc1)C(=O)O; 1.849
N#CCC(Cc1ccc([NH])cc1)C(=O)O: N#CCC(Cc1ccc([NH-])cc1)C(=O)O; 2.059
N#CC[C](Cc1ccc(N)cc1)C(=O)O: N#CC[C-](Cc1ccc(N)cc1)C(=O)O; 2.272
N#CCC(Cc1ccc(N)cc1)C([O])=O: N#CCC(Cc1ccc(N)cc1)C(=O)[O-]; 4.024